Conformers, calculated (gas phase, atoms numbered as in the SMILES, hydrogens last, from a machine-learned potential, ±0.1 kcal/mol)

COC(=O)c1c[nH]nc1[C@@H](C)c1nc2cc(CN)nnc2[nH]1

conformer  shape                                                                                                                             energy above the lowest (kcal/mol)
1          C1-O2-C3-O4 1°; O2-C3-C5-C6 7°; N8-C9-C10-C11 -25°; C9-C10-C12-N13 -103°; C15-C16-C17-N18 32°; hydrogen bond N22-H···O4 1.96 Å    0.00
2          C1-O2-C3-O4 -2°; O2-C3-C5-C6 -8°; N8-C9-C10-C11 124°; C9-C10-C12-N13 113°; C15-C16-C17-N18 120°; hydrogen bond N22-H···O4 1.86 Å  0.26
3          C1-O2-C3-O4 0°; O2-C3-C5-C6 -4°; N8-C9-C10-C11 -92°; C9-C10-C12-N13 152°; C15-C16-C17-N18 -38°; hydrogen bond N22-H···N8 2.09 Å   1.23
4          C1-O2-C3-O4 -2°; O2-C3-C5-C6 -7°; N8-C9-C10-C11 123°; C9-C10-C12-N13 112°; C15-C16-C17-N18 3°; hydrogen bond N22-H···O4 1.87 Å    1.46

CC(=O)[C@@H]1NC[C@@H](S(N)(=O)=O)CS1

conformer  shape                                                                                               energy above the lowest (kcal/mol)
1          C1-C2-C4-N5 -158°; C6-C7-S8-N9 -64°; C7-S8-N9-H22 -114°; C2 on C4 equatorial; S8 on C7 equatorial   0.00
2          C1-C2-C4-N5 -157°; C6-C7-S8-N9 -175°; C7-S8-N9-H22 -122°; C2 on C4 equatorial; S8 on C7 equatorial  0.06
3          C1-C2-C4-N5 -158°; C6-C7-S8-N9 62°; C7-S8-N9-H22 118°; C2 on C4 equatorial; S8 on C7 equatorial     0.18
4          C1-C2-C4-N5 165°; C6-C7-S8-N9 -174°; C7-S8-N9-H22 112°; C2 on C4 equatorial; S8 on C7 equatorial    2.21
5          C1-C2-C4-N5 41°; C6-C7-S8-N9 62°; C7-S8-N9-H22 -117°; C2 on C4 equatorial; S8 on C7 equatorial      2.31

CP(C)c1cccc(/C=C\CO)c1

conformer  shape                                                                            energy above the lowest (kcal/mol)
1          C1-P2-C4-C5 124°; C7-C8-C9-C10 146°; C9-C10-C11-O12 90°; C10-C11-O12-H27 52°     0.00
2          C1-P2-C4-C5 -138°; C7-C8-C9-C10 142°; C9-C10-C11-O12 -138°; C10-C11-O12-H27 61°  0.48
3          C1-P2-C4-C5 49°; C7-C8-C9-C10 39°; C9-C10-C11-O12 137°; C10-C11-O12-H27 -60°     0.78
4          C1-P2-C4-C5 140°; C7-C8-C9-C10 143°; C9-C10-C11-O12 -138°; C10-C11-O12-H27 62°   1.12
5          C1-P2-C4-C5 54°; C7-C8-C9-C10 138°; C9-C10-C11-O12 113°; C10-C11-O12-H27 -56°    1.45

CC(C)(C)[C@@H]1CC[C@@H](O)N1

conformer  shape                                 energy above the lowest (kcal/mol)
1          C1-C2-C5-C6 175°; C7-C8-O9-H26 -72°   0.00
2          C1-C2-C5-C6 -66°; C7-C8-O9-H26 -178°  0.07
3          C1-C2-C5-C6 176°; C7-C8-O9-H26 51°    0.12
4          C1-C2-C5-C6 66°; C7-C8-O9-H26 -174°   2.17
5          C1-C2-C5-C6 -58°; C7-C8-O9-H26 -83°   4.75